**Proton affinities, computed (isolated molecules, 298.15 K, ±1.9 kJ/mol)**

**CN=C(CCl)OC**

ion formed: atom; proton affinity (kJ/mol)
C[NH+]=C(CCl)OC: N; 946.9
CN=C(CCl)[OH+]C: O; 765.1

**NC(=O)c1ncsn1**

NC(=[OH+])c1ncsn1: O; 887.7
NC(=O)c1nsc[nH+]1: N; 878.7
NC(=O)c1ncs[nH+]1: N; 853.4

**CC(N)(O)S(C)(=O)=O**

CC([NH3+])(O)S(C)(=O)=O: N; 872.5
CC(N)(O)S(C)(=O)=[OH+]: O; 830.0

**C=CCC=NCOC**

C=CCC=[NH+]COC: N; 948.6
C=CCC=NC[OH+]C: O; 824.5

**C=CCCC(C=C)CN**

C=CCCC(C=C)C[NH3+]: N; 935.6

**CC(C)(C)CC#CCN**

CC(C)(C)CC#CC[NH3+]: N; 911.8

**C=C(OC(C)=O)C1CC1**

C=C([OH+]C(C)=O)C1CC1: O; 766.0

**CSc1nc(Cl)co1**

CSc1[nH+]c(Cl)co1: N; 885.0
C[SH+]c1nc(Cl)co1: S; 761.6